## Geometry and vibrations of CC(=O)c1cccc(C(F)(F)F)n1, C8H6F3NO (calculated, gas phase, Å, at the energy minimum)

Harmonic vibrations (cm^-1): 27, 49, 122, 122, 140, 157, 237, 322, 322, 358, 394, 424, 492, 504, 567, 592, 605, 659, 686, 739, 760, 841, 853, 956, 970, 1012, 1024, 1047, 1102, 1122, 1147, 1174, 1207, 1219, 1278, 1327, 1375, 1405, 1460, 1469, 1474, 1500, 1626, 1641, 1760, 3058, 3130, 3174, 3203, 3225, 3232
Zero-point energy: 342.7 kJ/mol
Entropy at 298.15 K (vibrations below 60 cm^-1 counted as 60): 443.5 J/(mol K)
Rotational constants (GHz): 1.465, 0.522, 0.413

19
CC(=O)c1cccc(C(F)(F)F)n1
H 2.4212 1.1739 -0.9589
O 0.7884 3.0335 -0.8904
F -0.7517 -3.5056 0.9686
H 1.4098 -2.8495 0.1986
C 2.1098 -0.9010 -0.4244
C 1.1664 -1.8101 0.0455
F -2.2384 -2.2832 0.0020
C -1.1952 -2.2511 0.8311
H -2.1131 1.9570 -0.7157
C -0.0084 2.2177 -0.4780
C 1.7371 0.4204 -0.5995
H -1.6176 2.3175 0.9167
H 3.1155 -1.2255 -0.6479
C -0.1088 -1.3376 0.3145
C -1.4251 2.5613 -0.1270
N -0.4881 -0.0727 0.1512
F -1.6399 -1.8504 2.0222
C 0.4253 0.7870 -0.2985
H -1.5871 3.6182 -0.3100